**Reaction enthalpies from bond strengths (calculated, isolated molecules, 298.15 K, bond dissociation enthalpies in kcal/mol, machine-learned potential, ±0.5 kcal/mol)**

CP(C)C=CC=CN + S → CP(C)C=CS + C=CN
Broken: C-C in CP(C)C=CC=CN 117.8, S-H in S 90.9
Formed: C-S in CP(C)C=CS 86.5, C-H in C=CN 112.8
ΔH = 208.7 - 199.3 = 9.4 kcal/mol